Conformers, computed (gas phase, atoms numbered as in the SMILES, hydrogens last, from a machine-learned potential, ±0.1 kcal/mol):

NS(=O)(=O)[C@H]1C[C@@H]1CCO

conformer	shape	relative energy (kcal/mol)
1	H11-N1-S2-O3 4°; N1-S2-C5-C6 96°; C6-C7-C8-C9 -151°; C7-C8-C9-O10 64°; C8-C9-O10-H21 -78°; hydrogen bond O10-H···O4 2.17 Å	0.00
2	H11-N1-S2-O3 -120°; N1-S2-C5-C6 -137°; C6-C7-C8-C9 -133°; C7-C8-C9-O10 -50°; C8-C9-O10-H21 77°	1.66
3	H11-N1-S2-O3 -163°; N1-S2-C5-C6 -145°; C6-C7-C8-C9 -144°; C7-C8-C9-O10 -56°; C8-C9-O10-H21 -169°	2.32
4	H11-N1-S2-O3 -135°; N1-S2-C5-C6 -23°; C6-C7-C8-C9 -136°; C7-C8-C9-O10 -50°; C8-C9-O10-H21 84°; hydrogen bond O10-H···O3 2.18 Å	2.48
5	H11-N1-S2-O3 6°; N1-S2-C5-C6 84°; C6-C7-C8-C9 -152°; C7-C8-C9-O10 179°; C8-C9-O10-H21 -180°	2.75

NS(=O)(=O)[C@H]1C[C@]2(/C=N\O)CC[C@H]2O1

conformer	shape	relative energy (kcal/mol)
1	H15-N1-S2-O3 -53°; N1-S2-C5-C6 -171°; C6-C7-C8-N9 -83°; C8-N9-O10-H21 178°	0.00
2	H15-N1-S2-O3 120°; N1-S2-C5-C6 179°; C6-C7-C8-N9 -84°; C8-N9-O10-H21 178°	0.58
3	H15-N1-S2-O3 137°; N1-S2-C5-C6 -63°; C6-C7-C8-N9 -80°; C8-N9-O10-H21 -180°	1.34
4	H15-N1-S2-O3 -3°; N1-S2-C5-C6 62°; C6-C7-C8-N9 -83°; C8-N9-O10-H21 180°	2.09

NS(=O)(=O)[C@H]1C[C@@]2(/C=N/O)CC[C@@H]2O1

conformer	shape	relative energy (kcal/mol)
1	H15-N1-S2-O3 -55°; N1-S2-C5-C6 -174°; C6-C7-C8-N9 6°; C8-N9-O10-H21 -178°	0.00
2	H15-N1-S2-O3 118°; N1-S2-C5-C6 179°; C6-C7-C8-N9 5°; C8-N9-O10-H21 -179°	0.66
3	H15-N1-S2-O3 -12°; N1-S2-C5-C6 179°; C6-C7-C8-N9 138°; C8-N9-O10-H21 180°	1.06
4	H15-N1-S2-O3 7°; N1-S2-C5-C6 -68°; C6-C7-C8-N9 138°; C8-N9-O10-H21 180°	2.80

NS(=O)(=O)[C@H]1C[C@@]2(/C=N\O)CC[C@H]2O1

conformer	shape	relative energy (kcal/mol)
1	H15-N1-S2-O3 174°; N1-S2-C5-C6 -171°; C6-C7-C8-N9 -62°; C8-N9-O10-H21 -179°	0.00
2	H15-N1-S2-O3 173°; N1-S2-C5-C6 -170°; C6-C7-C8-N9 72°; C8-N9-O10-H21 180°	0.57
3	H15-N1-S2-O3 -15°; N1-S2-C5-C6 -179°; C6-C7-C8-N9 -65°; C8-N9-O10-H21 -179°	0.61
4	H15-N1-S2-O3 173°; N1-S2-C5-C6 -171°; C6-C7-C8-N9 70°; C8-N9-O10-H21 179°	0.84
5	H15-N1-S2-O3 -13°; N1-S2-C5-C6 180°; C6-C7-C8-N9 69°; C8-N9-O10-H21 179°	1.42

NS(=O)(=O)[C@H]1C[C@]2(/C=N\c3ncon3)CCC[C@H]12

conformer	shape	relative energy (kcal/mol)
1	H19-N1-S2-O3 16°; N1-S2-C5-C6 -48°; C6-C7-C8-N9 130°; C8-N9-C10-N11 -108°	0.00
2	H19-N1-S2-O3 -16°; N1-S2-C5-C6 -55°; C6-C7-C8-N9 -22°; C8-N9-C10-N11 107°; hydrogen bond N1-H···N11 2.27 Å	0.51
3	H19-N1-S2-O3 -115°; N1-S2-C5-C6 -49°; C6-C7-C8-N9 128°; C8-N9-C10-N11 75°	1.15
4	H19-N1-S2-O3 -132°; N1-S2-C5-C6 66°; C6-C7-C8-N9 -39°; C8-N9-C10-N11 -54°	2.86

NS(=O)(=O)[C@H]1C[C@@]2(/C=N/c3ncon3)CCC[C@H]12

conformer	shape	relative energy (kcal/mol)
1	H19-N1-S2-O3 0°; N1-S2-C5-C6 71°; C6-C7-C8-N9 3°; C8-N9-C10-N11 3°	0.00
2	H19-N1-S2-O3 6°; N1-S2-C5-C6 -172°; C6-C7-C8-N9 3°; C8-N9-C10-N11 3°	0.44
3	H19-N1-S2-O3 128°; N1-S2-C5-C6 -52°; C6-C7-C8-N9 4°; C8-N9-C10-N11 3°	1.18
4	H19-N1-S2-O3 1°; N1-S2-C5-C6 -171°; C6-C7-C8-N9 -84°; C8-N9-C10-N11 1°	1.55
5	H19-N1-S2-O3 -3°; N1-S2-C5-C6 71°; C6-C7-C8-N9 -79°; C8-N9-C10-N11 6°	1.90